Electron affinities of radicals (calculated, isolated molecules, 298.15 K, ±2 kJ/mol)

| radical | anion | electron affinity (kJ/mol) |
| --- | --- | --- |
| CC[CH]C(=O)NCCN | CC[CH-]C(=O)NCCN | 152 |
| CCCC(=O)[N]CCN | CCCC(=O)[N-]CCN | 274 |
| CCCC(=O)NCC[NH] | CCCC(=O)NCC[NH-] | 140 |
| O=C1[CH]C(F)CCN1S | O=C1[CH-]C(F)CCN1S | 227 |
| O=C1CC(F)CCN1[S] | O=C1CC(F)CCN1[S-] | 214 |
| [O]CC1(C=O)CNCC2Oc3cnc(B(O)O)nc3C21 | O=CC1(C[O-])CNCC2Oc3cnc(B(O)O)nc3C21 | 275 |
| O=CC1(CO)C[N]CC2Oc3cnc(B(O)O)nc3C21 | O=CC1(CO)C[N-]CC2Oc3cnc(B(O)O)nc3C21 | 194 |
| [O]B(O)c1ncc2c(n1)C1C(CNCC1(C=O)CO)O2 | O=CC1(CO)CNCC2Oc3cnc(B([O-])O)nc3C21 | 321 |
| [CH2]C(=O)C1CC(C(=O)O)CCC1=O | [CH2-]C(=O)C1CC(C(=O)O)CCC1=O | 237 |
| CC(=O)[C]1CC(C(=O)O)CCC1=O | CC(=O)[C-]1CC(C(=O)O)CCC1=O | 273 |
| CC(=O)C1C[C](C(=O)O)CCC1=O | CC(=O)C1C[C-](C(=O)O)CCC1=O | 209 |
| CC(=O)C1CC(C([O])=O)CCC1=O | CC(=O)C1CC(C(=O)[O-])CCC1=O | 375 |
| CC(=O)C1CC(C(=O)O)C[CH]C1=O | CC(=O)C1CC(C(=O)O)C[CH-]C1=O | 223 |
| [C]#CC1CCCC(OC(C)=O)N1 | [C-]#CC1CCCC(OC(C)=O)N1 | 314 |
| C#CC1CCCC(OC([CH2])=O)N1 | C#CC1CCCC(OC([CH2-])=O)N1 | 181 |
| [CH2]C(=O)NCC(O)CBr | [CH2-]C(=O)NCC(O)CBr | 216 |
| CC(=O)[N]CC(O)CBr | CC(=O)[N-]CC(O)CBr | 321 |
| CC(=O)NCC([O])CBr | CC(=O)NCC([O-])CBr | 298 |